## Acidities, calculated (gas phase, 298.15 K, from a machine-learned potential, ±2 kJ/mol)

### C=CC1CC1[N+](=O)[O-]

ion formed: atom, deprotonation enthalpy (kJ/mol)
C=CC1C[C-]1[N+](=O)[O-]: C, 1541.8

### CC(=O)C1CC1C=CO

CC(=O)C1CC1C=C[O-]: O, 1449.2
[CH2-]C(=O)C1CC1C=CO: C, 1476.6
CC(=O)[C-]1CC1C=CO: C, 1509.0